Computed isomers (isolated molecules, 298.15 K)

C2H5ClO2 (±1 kJ/mol)

isomer: enthalpy above the lowest of these (kJ/mol)
CC(O)(O)Cl: 0.0
OC[C@H](O)Cl: 42.9
OOCCCl: 304.1

C15H13F2N3OS (±1.3 kJ/mol)

N#C[C@]1(C(F)F)C[C@@H](Oc2cnnc3ccccc23)CCS1: 0.0
N#C[C@]1(C(F)F)C[C@H](Oc2cnnc3ccccc23)CCS1: 4.1

C10H19NO (±2 kJ/mol)

CCN1C[C@H](C(C)(C)C)CC1=O: 0.0
NC[C@]12CCCC[C@@H]1OCCC2: 72.2

C7H11NO (±0.8 kJ/mol)

C=CC/N=C/C=C/OC: 0.0
C=CC/N=C/C=C\OC: 10.6
C=CC/N=C\C=C\OC: 11.6
C=CC/N=C\C=C/OC: 23.5

C8H11NS (±0.8 kJ/mol)

N[C@H]1CC[C@@H]1c1cccs1: 0.0
N[C@H]1CC[C@H]1c1cccs1: 2.6

C7H14N4O5S2 (±1.2 kJ/mol)

CO[C@H]1OCN[C@H]2[C@@H]1SCN2/C(=N/O)S(N)(=O)=O: 0.0
CO[C@H]1OCN[C@@H]2[C@H]1SCN2/C(=N/O)S(N)(=O)=O: 0.4
CO[C@H]1OCN[C@H]2[C@@H]1SCN2/C(=N\O)S(N)(=O)=O: 1.8
CO[C@H]1OCN[C@H]2[C@H]1SCN2/C(=N/O)S(N)(=O)=O: 6.8